**Effects of one substituent (calculated, isolated molecules, 298.15 K, ±0.5 kcal/mol)**

Bond dissociation enthalpy

substituent: molecule, product, bond dissociation enthalpy (kcal/mol)
sulfooxy: O=S(=O)(O)Oc1cccc(CCO)c1, O=S(=O)(O)Oc1[c]c(CCO)ccc1 + [H], 110.8
carbamoyl: NC(=O)c1cccc(CCO)c1, NC(=O)c1[c]c(CCO)ccc1 + [H], 110.8
vinyl: C=Cc1cccc(CCO)c1, C=Cc1[c]c(CCO)ccc1 + [H], 112.1
cyclopropyl: OCCc1cccc(C2CC2)c1, OCCc1[c]c(C2CC2)ccc1 + [H], 112.1
cyanomethyl: N#CCc1cccc(CCO)c1, N#CCc1[c]c(CCO)ccc1 + [H], 112.3
aminomethyl: NCc1cccc(CCO)c1, NCc1[c]c(CCO)ccc1 + [H], 112.3
4-aminophenyl: Nc1ccc(-c2cccc(CCO)c2)cc1, Nc1ccc(-c2[c]c(CCO)ccc2)cc1 + [H], 112.4
phenyl: OCCc1cccc(-c2ccccc2)c1, OCCc1[c]c(-c2ccccc2)ccc1 + [H], 112.5
acetoxy: CC(=O)Oc1cccc(CCO)c1, CC(=O)Oc1[c]c(CCO)ccc1 + [H], 112.6
methoxymethyl: COCc1cccc(CCO)c1, COCc1[c]c(CCO)ccc1 + [H], 112.6
mercapto: OCCc1cccc(S)c1, OCCc1[c]c(S)ccc1 + [H], 112.8
azidocarbonyl: [N-]=[N+]=NC(=O)c1cccc(CCO)c1, [N-]=[N+]=NC(=O)c1[c]c(CCO)ccc1 + [H], 113.2
amino: Nc1cccc(CCO)c1, Nc1[c]c(CCO)ccc1 + [H], 113.2
propargyl: C#CCc1cccc(CCO)c1, C#CCc1[c]c(CCO)ccc1 + [H], 113.3
formyl: O=Cc1cccc(CCO)c1, O=Cc1[c]c(CCO)ccc1 + [H], 113.4
carboxy: O=C(O)c1cccc(CCO)c1, O=C(O)c1[c]c(CCO)ccc1 + [H], 113.7
ethynyl: C#Cc1cccc(CCO)c1, C#Cc1[c]c(CCO)ccc1 + [H], 113.8
phosphonooxy: O=P(O)(O)Oc1cccc(CCO)c1, O=P(O)(O)Oc1[c]c(CCO)ccc1 + [H], 115.0
fluoro: OCCc1cccc(F)c1, OCCc1[c]c(F)ccc1 + [H], 115.2
nitro: O=[N+]([O-])c1cccc(CCO)c1, O=[N+]([O-])c1[c]c(CCO)ccc1 + [H], 115.3

formyl: C#CC(O)C(=O)OCC=O, C#CC([O])C(=O)OCC=O + [H], 111.0
methoxycarbonyl: C#CC(O)C(=O)OCC(=O)OC, C#CC([O])C(=O)OCC(=O)OC + [H], 111.0
carboxy: C#CC(O)C(=O)OCC(=O)O, C#CC([O])C(=O)OCC(=O)O + [H], 111.0
fluoro: C#CC(O)C(=O)OCF, C#CC([O])C(=O)OCF + [H], 111.2
bromo: C#CC(O)C(=O)OCBr, C#CC([O])C(=O)OCBr + [H], 111.3
hydroxy: C#CC(O)C(=O)OCO, C#CC([O])C(=O)OCO + [H], 111.4
dimethylamino: C#CC(O)C(=O)OCN(C)C, C#CC([O])C(=O)OCN(C)C + [H], 111.4
cyano: C#CC(O)C(=O)OCC#N, C#CC([O])C(=O)OCC#N + [H], 111.4
methyl: C#CC(O)C(=O)OCC, C#CC([O])C(=O)OCC + [H], 111.4
aminomethyl: C#CC(O)C(=O)OCCN, C#CC([O])C(=O)OCCN + [H], 111.4
phenyl: C#CC(O)C(=O)OCc1ccccc1, C#CC([O])C(=O)OCc1ccccc1 + [H], 111.4
H: C#CC(O)C(=O)OC, C#CC([O])C(=O)OC + [H], 111.5
benzyl: C#CC(O)C(=O)OCCc1ccccc1, C#CC([O])C(=O)OCCc1ccccc1 + [H], 111.5
acetyl: C#CC(O)C(=O)OCC(C)=O, C#CC([O])C(=O)OCC(C)=O + [H], 111.5
tert-butyl: C#CC(O)C(=O)OCC(C)(C)C, C#CC([O])C(=O)OCC(C)(C)C + [H], 111.6
hydroxymethyl: C#CC(O)C(=O)OCCO, C#CC([O])C(=O)OCCO + [H], 111.6
mercapto: C#CC(O)C(=O)OCS, C#CC([O])C(=O)OCS + [H], 111.8
methylthio: C#CC(O)C(=O)OCSC, C#CC([O])C(=O)OCSC + [H], 111.9
acetamido: C#CC(O)C(=O)OCNC(C)=O, C#CC([O])C(=O)OCNC(C)=O + [H], 111.9
ethynyl: C#CCOC(=O)C(O)C#C, C#CCOC(=O)C([O])C#C + [H], 112.0

Proton affinity

substituent: molecule, product, proton affinity (kcal/mol)
nitro: Cc1ccc(C(N)C[N+](=O)[O-])cc1, Cc1ccc(C([NH3+])C[N+](=O)[O-])cc1, 218.8
H: Cc1ccc(C(C)N)cc1, Cc1ccc(C(C)[NH3+])cc1, 223.9
silyl: Cc1ccc(C(N)C[SiH3])cc1, Cc1ccc(C([NH3+])C[SiH3])cc1, 224.3
methylsulfonyl: Cc1ccc(C(N)CS(C)(=O)=O)cc1, Cc1ccc(C([NH3+])CS(C)(=O)=O)cc1, 226.6
acetoxy: CC(=O)OCC(N)c1ccc(C)cc1, CC(=O)OCC([NH3+])c1ccc(C)cc1, 229.4
acetyl: CC(=O)CC(N)c1ccc(C)cc1, CC(=O)CC([NH3+])c1ccc(C)cc1, 230.4